# Bond lengths and angles (computed, isolated molecules, atoms numbered as in the SMILES, hydrogens last)

## O=C(Cc1cnon1)[C@H]1Cc2coc(/C=C\Cl)c2C1

bond	length (Å)
O1=C2	1.210
C2-C3	1.528
C3-C4	1.491
C4:C5	1.423
C5:N6	1.300
N6:O7	1.368
O7:N8	1.368
C2-C9	1.505
C9-C10	1.542
C10-C11	1.497
C11:C12	1.353
C12:O13	1.363
O13:C14	1.376
C14-C15	1.443
C15=C16	1.336
C16-Cl17	1.721
C14:C18	1.364
C18-C19	1.497
N8:C4	1.304
C19-C9	1.564
C18:C11	1.424

angle	value (degrees)
O1-C2-C3	119.8
O1-C2-C9	123.6
C3-C2-C9	116.5
C2-C3-C4	109.5
C3-C4-C5	129.4
C3-C4-N8	122.2
C5-C4-N8	108.3
C4-C5-N6	109.0
C5-N6-O7	105.7
N6-O7-N8	111.1
O7-N8-C4	105.9
C2-C9-C10	114.9
C2-C9-C19	110.9
C10-C9-C19	106.8

## C=C/C=C(\C(=O)c1ccc(F)cc1)C(C)(C)C

bond	length (Å)
C1=C2	1.339
C2-C3	1.455
C3=C4	1.344
C4-C5	1.505
C5=O6	1.218
C5-C7	1.493
C7:C8	1.395
C8:C9	1.389
C9:C10	1.383
C10-F11	1.339
C10:C12	1.386
C12:C13	1.385
C4-C14	1.523
C14-C15	1.533
C14-C16	1.526
C14-C17	1.534
C13:C7	1.398

angle	value (degrees)
C1-C2-C3	122.7
C2-C3-C4	125.1
C3-C4-C5	119.7
C3-C4-C14	124.6
C5-C4-C14	115.7
C4-C5-O6	120.5
C4-C5-C7	119.0
O6-C5-C7	120.5
C5-C7-C8	122.4
C5-C7-C13	118.2
C8-C7-C13	119.5
C7-C8-C9	120.5
C8-C9-C10	118.4
C9-C10-F11	118.7

## CC(C)(C)c1cc(C=O)n[nH]1

bond	length (Å)
C1-C2	1.532
C2-C3	1.526
C2-C4	1.532
C2-C5	1.503
C5:C6	1.376
C6:C7	1.411
C7-C8	1.464
C8=O9	1.211
C7:N10	1.333
N10:N11	1.336
N11:C5	1.363

angle	value (degrees)
C1-C2-C3	109.3
C1-C2-C4	109.7
C1-C2-C5	109.7
C3-C2-C4	109.3
C3-C2-C5	109.1
C4-C2-C5	109.8
C2-C5-C6	132.4
C2-C5-N11	122.2
C6-C5-N11	105.4
C5-C6-C7	104.9
C6-C7-C8	129.1
C6-C7-N10	111.8
C8-C7-N10	119.1
C7-C8-O9	123.5